# Bonds broken and formed (calculated, isolated molecules, 298.15 K, bond dissociation enthalpies in kJ/mol, ±2 kJ/mol)

CCCC(=S)OCP(C)C + ClCl → CCCl + CP(C)COC(=S)CCl: ΔH -80 kJ/mol
  broken: C-C in CCCC(=S)OCP(C)C 330, Cl-Cl in ClCl 242
  formed: C-Cl in CCCl 354, C-Cl in CP(C)COC(=S)CCl 298

CC(=O)NCC(=O)CS(C)(=O)=O + [H][H] → CNC(C)=O + CS(=O)(=O)CC=O: ΔH 8 kJ/mol
  broken: C-C in CC(=O)NCC(=O)CS(C)(=O)=O 346, H-H in [H][H] 435
  formed: C-H in CNC(C)=O 392, C-H in CS(=O)(=O)CC=O 381

O=NOc1ccc([N+](=O)[O-])cc1 + ClCl → O=NOc1ccc([N+](=O)[O-])c(Cl)c1 + Cl: ΔH -90 kJ/mol
  broken: C-H in O=NOc1ccc([N+](=O)[O-])cc1 484, Cl-Cl in ClCl 242
  formed: C-Cl in O=NOc1ccc([N+](=O)[O-])c(Cl)c1 385, H-Cl in Cl 431